# Conformers, computed (gas phase, atoms numbered as in the SMILES, hydrogens last, ±0.1 kcal/mol)

## CCOc1ccc(CNc2cnncn2)cc1

conformer  shape                                                                                       ΔE (kcal/mol)
1          C1-C2-O3-C4 -180°; C2-O3-C4-C5 1°; C6-C7-C8-N9 108°; C7-C8-N9-C10 175°; C8-N9-C10-C11 178°  0.00
2          C1-C2-O3-C4 -180°; C2-O3-C4-C5 0°; C6-C7-C8-N9 -84°; C7-C8-N9-C10 86°; C8-N9-C10-C11 -170°  0.04
3          C1-C2-O3-C4 -178°; C2-O3-C4-C5 -1°; C6-C7-C8-N9 30°; C7-C8-N9-C10 66°; C8-N9-C10-C11 0°     0.52
4          C1-C2-O3-C4 78°; C2-O3-C4-C5 4°; C6-C7-C8-N9 104°; C7-C8-N9-C10 179°; C8-N9-C10-C11 176°    1.17
5          C1-C2-O3-C4 -79°; C2-O3-C4-C5 -2°; C6-C7-C8-N9 107°; C7-C8-N9-C10 176°; C8-N9-C10-C11 178°  1.19

## CCOc1ccc(Cc2ncns2)nn1

conformer  shape                                                                    ΔE (kcal/mol)
1          C1-C2-O3-C4 -179°; C2-O3-C4-C5 180°; C6-C7-C8-C9 -61°; C7-C8-C9-N10 77°  0.00
2          C1-C2-O3-C4 179°; C2-O3-C4-C5 -179°; C6-C7-C8-C9 66°; C7-C8-C9-N10 -76°  0.02
3          C1-C2-O3-C4 80°; C2-O3-C4-C5 -179°; C6-C7-C8-C9 63°; C7-C8-C9-N10 -78°   0.41
4          C1-C2-O3-C4 81°; C2-O3-C4-C5 -180°; C6-C7-C8-C9 -62°; C7-C8-C9-N10 78°   0.43